Calculated bonds broken and formed (isolated molecules, 298.15 K, bond dissociation enthalpies in kJ/mol, ±2 kJ/mol)

NCc1cc(-c2ccco2)n[nH]1 + CCl → C + NC(Cl)c1cc(-c2ccco2)n[nH]1: ΔH -37.9 kJ/mol
  broken: H-C in NCc1cc(-c2ccco2)n[nH]1 350.4, C-Cl in CCl 349.7
  formed: H-C in C 438.0, C-Cl in NC(Cl)c1cc(-c2ccco2)n[nH]1 300.0

CC(C)c1cccc(CCc2ccccc2)c1 + Cl → CC(C)c1cccc(CCl)c1 + Cc1ccccc1: ΔH 37.4 kJ/mol
  broken: C-C in CC(C)c1cccc(CCc2ccccc2)c1 280.9, Cl-H in Cl 431.1
  formed: C-Cl in CC(C)c1cccc(CCl)c1 299.9, C-H in Cc1ccccc1 374.7

CC(=O)CNC(=O)C(N)S(C)(=O)=O + Br → CC(=O)CBr + CS(=O)(=O)C(N)C(N)=O: ΔH 17.9 kJ/mol
  broken: C-N in CC(=O)CNC(=O)C(N)S(C)(=O)=O 395.3, Br-H in Br 364.7
  formed: C-Br in CC(=O)CBr 261.6, N-H in CS(=O)(=O)C(N)C(N)=O 480.5